Proton affinities (calculated, gas phase, 298.15 K, ±0.5 kcal/mol)

C=CC(CC=O)CC1CCC1:

ion formed,atom,proton affinity (kcal/mol)
C=CC(CC=[OH+])CC1CCC1,O,198.7

CC(=O)C=CCS(C)(=O)=O:

ion formed,atom,proton affinity (kcal/mol)
CC(=[OH+])C=CCS(C)(=O)=O,O,210.2
CC(=O)C=CCS(C)(=O)=[OH+],O,197.4